# Calculated conformers (isolated molecules, atoms numbered as in the SMILES, hydrogens last, from a machine-learned potential, ±0.4 kJ/mol)

## N#C[C@@H]1C[C@@H](C(=O)O)C(=O)O1

conformer: shape | relative energy (kJ/mol)
1: C4-C5-C6-O7 -27°; C5-C6-O8-H16 -12°; hydrogen bond O8-H···O10 1.87 Å | 0.0
2: C4-C5-C6-O7 25°; C5-C6-O8-H16 -176° | 0.9
3: C4-C5-C6-O7 23°; C5-C6-O8-H16 -177° | 1.4
4: C4-C5-C6-O7 -129°; C5-C6-O8-H16 177° | 5.8
5: C4-C5-C6-O7 -15°; C5-C6-O8-H16 -10°; hydrogen bond O8-H···O10 2.05 Å | 6.4

## N#C[C@@H]1C[C@H](C(=O)O)C(=O)O1

1: C4-C5-C6-O7 28°; C5-C6-O8-H16 12°; hydrogen bond O8-H···O10 1.86 Å | 0.0
2: C4-C5-C6-O7 -26°; C5-C6-O8-H16 176° | 1.3
3: C4-C5-C6-O7 20°; C5-C6-O8-H16 10°; hydrogen bond O8-H···O10 1.99 Å | 5.5
4: C4-C5-C6-O7 -108°; C5-C6-O8-H16 -178° | 9.0

## Nc1cc(S)cc(Cc2ccccc2)n1

1: H16-N1-C2-C3 -164°; C3-C4-S5-H19 179°; C6-C7-C8-C9 -13°; C7-C8-C9-C10 97° | 0.0
2: H16-N1-C2-C3 -28°; C3-C4-S5-H19 -2°; C6-C7-C8-C9 89°; C7-C8-C9-C10 63° | 2.1
3: H16-N1-C2-C3 -163°; C3-C4-S5-H19 -179°; C6-C7-C8-C9 -65°; C7-C8-C9-C10 117° | 2.3
4: H16-N1-C2-C3 164°; C3-C4-S5-H19 -177°; C6-C7-C8-C9 -68°; C7-C8-C9-C10 115° | 2.4
5: H16-N1-C2-C3 163°; C3-C4-S5-H19 -2°; C6-C7-C8-C9 69°; C7-C8-C9-C10 64° | 2.9

## Nc1ccc([C@@H]2NC(=O)[C@@H]2C2CC2)cc1

1: H16-N1-C2-C3 -27°; C4-C5-C6-N7 22°; C8-C10-C11-C12 52° | 0.0
2: H16-N1-C2-C3 -157°; C4-C5-C6-N7 -163°; C8-C10-C11-C12 50° | 0.0
3: H16-N1-C2-C3 156°; C4-C5-C6-N7 -166°; C8-C10-C11-C12 50° | 0.1
4: H16-N1-C2-C3 -28°; C4-C5-C6-N7 -164°; C8-C10-C11-C12 96° | 2.4
5: H16-N1-C2-C3 157°; C4-C5-C6-N7 -164°; C8-C10-C11-C12 166° | 2.4

## Nc1ccc([C@@H]2NC(=O)[C@H]2C2CC2)cc1

1: H16-N1-C2-C3 -26°; C4-C5-C6-N7 -146°; C8-C10-C11-C12 -43° | 0.0
2: H16-N1-C2-C3 156°; C4-C5-C6-N7 -141°; C8-C10-C11-C12 -42° | 0.1
3: H16-N1-C2-C3 -27°; C4-C5-C6-N7 33°; C8-C10-C11-C12 28° | 0.2
4: H16-N1-C2-C3 -26°; C4-C5-C6-N7 30°; C8-C10-C11-C12 -169° | 3.5

## CC(=O)N[C@H]1CC[C@H](C#N)CC1

1: C1-C2-N4-C5 -180°; C2-N4-C5-C6 79°; N4 on C5 equatorial; C9 on C8 equatorial | 0.0
2: C1-C2-N4-C5 -177°; C2-N4-C5-C6 -64°; N4 on C5 equatorial; C9 on C8 equatorial | 4.5
3: C1-C2-N4-C5 13°; C2-N4-C5-C6 85°; N4 on C5 equatorial; C9 on C8 equatorial | 12.4
4: C1-C2-N4-C5 179°; C2-N4-C5-C6 162° | 25.6
5: C1-C2-N4-C5 -180°; C2-N4-C5-C6 -68° | 25.9